Acidities (computed, gas phase, 298.15 K, machine-learned potential, ±2 kJ/mol)

C1CC2NCCC2CN1

ion formed	atom	deprotonation enthalpy (kJ/mol)
C1CC2CNCCC2[N-]1	N	1615
C1CC2NCCC2C[N-]1	N	1618

CC(=O)OC=CN=[N+]=[N-]

ion formed	atom	deprotonation enthalpy (kJ/mol)
[CH2-]C(=O)OC=CN=[N+]=[N-]	C	1497

COC(C)(N)O

ion formed	atom	deprotonation enthalpy (kJ/mol)
COC(C)(N)[O-]	O	1512
COC(C)([NH-])O	N	1581